## Bond strengths of O=C(O)c1ccc2nc([N+](=O)[O-])[nH]c2c1, calculated (isolated molecules, 298.15 K, ±0.6 kcal/mol)

bond: radicals formed; bond dissociation enthalpy (kcal/mol)
- C-O: O=[C]c1ccc2nc([N+](=O)[O-])[nH]c2c1 + hydroxyl radical ([OH]); 109.8
- C-C: O=[C]O + O=[N+]([O-])c1nc2cc[c]cc2[nH]1; 107.1
- O-H: [O]C(=O)c1ccc2nc([N+](=O)[O-])[nH]c2c1 + hydrogen atom ([H]); 110.1
- C-H: O=C(O)c1[c]cc2nc([N+](=O)[O-])[nH]c2c1 + hydrogen atom ([H]); 114.5
- C-H: O=C(O)c1c[c]c2nc([N+](=O)[O-])[nH]c2c1 + hydrogen atom ([H]); 115.6
- N-H: O=C(O)c1ccc2c(c1)[N]C([N+](=O)[O-])=N2 + hydrogen atom ([H]); 104.5
- C-H: O=C(O)c1[c]c2[nH]c([N+](=O)[O-])nc2cc1 + hydrogen atom ([H]); 115.5
- C-N: O=C(O)c1ccc2n[c][nH]c2c1 + O=[N+][O-]; 70.9